Calculated geometry and vibrations (isolated molecules, Å, at the energy minimum)

**C#CCOC(=O)[C@H](N)C(=O)OC, C7H9NO4**

21
C#CCOC(=O)[C@H](N)C(=O)OC
H -1.211 2.190 -2.480
H -0.853 2.939 -1.082
C 2.401 -3.337 0.447
C -0.950 1.162 0.609
H 1.583 -1.709 -2.197
N -1.441 2.225 -1.495
O -0.362 2.101 1.082
H -0.269 0.257 2.967
H -1.850 -0.551 3.159
C 1.770 -1.340 -1.190
O 0.583 -0.694 -0.693
H 2.662 -4.137 1.093
C -1.112 0.959 -0.886
C -1.329 0.297 2.732
H -1.745 1.232 3.097
C 0.165 0.332 -1.448
C 2.101 -2.430 -0.284
H 2.577 -0.612 -1.240
H -1.909 0.232 -1.048
O -1.521 0.190 1.315
O 0.707 0.694 -2.457

Vibrational wavenumbers, cm⁻¹: 24, 42, 62, 69, 112, 145, 159, 199, 225, 251, 264, 312, 324, 336, 366, 446, 538, 584, 647, 688, 716, 744, 834, 902, 928, 979, 994, 1020, 1026, 1045, 1156, 1186, 1210, 1225, 1237, 1268, 1312, 1337, 1406, 1426, 1484, 1498, 1500, 1506, 1662, 1794, 1808, 2192, 3070, 3074, 3076, 3122, 3154, 3187, 3465, 3499, 3582
Zero-point energy: 100.7 kcal/mol
Entropy at 298.15 K (vibrations below 60 cm^-1 counted as 60): 482.3 J/(mol K)
Rotational constants (GHz): 1.161, 0.680, 0.465

**O=C(COC(F)(F)F)OC[SiH3], C4H7F3O3Si**

18
O=C(COC(F)(F)F)OC[SiH3]
H 1.442 -3.741 0.487
C -1.606 0.418 -0.047
O 0.283 0.835 -1.503
O -2.239 1.545 -0.627
Si 2.323 -2.569 0.632
H -1.552 0.498 1.037
C -0.217 0.208 -0.616
H -2.217 -0.446 -0.295
C -2.099 2.689 0.061
F -2.611 3.667 -0.655
H 3.682 -2.903 0.168
C 1.688 -1.156 -0.435
F -0.825 2.973 0.337
H 2.362 -2.144 2.042
O 0.359 -0.822 0.026
F -2.740 2.646 1.237
H 2.324 -0.273 -0.359
H 1.645 -1.426 -1.491

Vibrational wavenumbers, cm⁻¹: 20, 45, 52, 74, 111, 114, 182, 212, 266, 290, 336, 446, 495, 513, 572, 602, 623, 637, 680, 709, 789, 864, 872, 937, 948, 958, 968, 1016, 1046, 1143, 1193, 1221, 1248, 1251, 1318, 1326, 1345, 1425, 1482, 1492, 1838, 2264, 2272, 2275, 3054, 3089, 3104, 3147
Zero-point energy: 72.7 kcal/mol
Entropy at 298.15 K (vibrations below 60 cm^-1 counted as 60): 465.9 J/(mol K)
Rotational constants (GHz): 2.730, 0.350, 0.340